Calculated electron affinities of radicals (isolated molecules, 298.15 K, from a machine-learned potential, ±0.6 kcal/mol)

| radical | anion | electron affinity (kcal/mol) |
| --- | --- | --- |
| CSC[N]S(=O)(=O)c1cccc(N)c1 | CSC[N-]S(=O)(=O)c1cccc(N)c1 | 77.2 |
| CSCNS(=O)(=O)c1cccc([NH])c1 | CSCNS(=O)(=O)c1cccc([NH-])c1 | 54.8 |
| [CH2]C(=O)c1c(N)cc(Cl)c(C(=O)Nc2cnccc2F)c1CC | [CH2-]C(=O)c1c(N)cc(Cl)c(C(=O)Nc2cnccc2F)c1CC | 63.6 |
| CCc1c(C(C)=O)c([NH])cc(Cl)c1C(=O)Nc1cnccc1F | CCc1c(C(C)=O)c([NH-])cc(Cl)c1C(=O)Nc1cnccc1F | 66.1 |
| CCc1c(C(C)=O)c(N)cc(Cl)c1C(=O)[N]c1cnccc1F | CCc1c(C(C)=O)c(N)cc(Cl)c1C(=O)[N-]c1cnccc1F | 77.0 |
| O=C[CH]SSCOC(F)(F)F | O=C[CH-]SSCOC(F)(F)F | 64.7 |
| [NH]Cc1ccc(Cl)s1 | [NH-]Cc1ccc(Cl)s1 | 32.7 |
| [CH2]C(=O)Nc1cccc(OCCO)c1 | [CH2-]C(=O)Nc1cccc(OCCO)c1 | 46.2 |
| CC(=O)[N]c1cccc(OCCO)c1 | CC(=O)[N-]c1cccc(OCCO)c1 | 65.0 |
| CC(=O)Nc1cccc(OCC[O])c1 | CC(=O)Nc1cccc(OCC[O-])c1 | 60.1 |
| CC(C)(C)OC1=c2nc(CN)nnc2=C(C=O)[N]1 | CC(C)(C)Oc1[n-]c(C=O)c2nnc(CN)nc12 | 72.5 |
| CC(C)(C)Oc1[nH]c(C=O)c2nnc(C[NH])nc12 | CC(C)(C)Oc1[nH]c(C=O)c2nnc(C[NH-])nc12 | 41.4 |
| COC(C[N+](=O)[O-])=NC[CH]C(C)=O | COC(C[N+](=O)[O-])=NC[CH-]C(C)=O | 58.3 |
| [CH2]C(=O)CCN=C(C[N+](=O)[O-])OC | [CH2-]C(=O)CCN=C(C[N+](=O)[O-])OC | 57.8 |
| [CH2]C(=O)ON=CCC=C | C=CCC=NOC([CH2-])=O | 45.9 |
| N#C[C]1CCCC(C2CC2)N1 | N#C[C-]1CCCC(C2CC2)N1 | 20.4 |
| N#CC1CCCC(C2CC2)[N]1 | N#CC1CCCC(C2CC2)[N-]1 | 39.4 |